Bonds broken and formed (computed, isolated molecules, 298.15 K, bond dissociation enthalpies in kJ/mol, machine-learned potential, ±2 kJ/mol):

CC(O[N+](=O)[O-])S(C)=O + chlorine (ClCl) -> CS(=O)C(CCl)O[N+](=O)[O-] + hydrogen chloride (Cl)
Broken: C-H in CC(O[N+](=O)[O-])S(C)=O 425.5, Cl-Cl in chlorine (ClCl) 242.0
Formed: C-Cl in CS(=O)C(CCl)O[N+](=O)[O-] 339.2, H-Cl in hydrogen chloride (Cl) 431.1
ΔH = 667.5 - 770.3 = -102.8 kJ/mol

CCC(C)O[N+](=O)[O-] + hydrogen chloride (Cl) -> CC(Cl)C(C)O[N+](=O)[O-] + hydrogen ([H][H])
Broken: C-H in CCC(C)O[N+](=O)[O-] 416.4, Cl-H in hydrogen chloride (Cl) 431.1
Formed: C-Cl in CC(Cl)C(C)O[N+](=O)[O-] 349.2, H-H in hydrogen ([H][H]) 435.4
ΔH = 847.5 - 784.6 = 62.9 kJ/mol

CN(C)CCO[N+](=O)[O-] + hydrogen fluoride (F) -> CN(C)CF + methyl nitrate (CO[N+](=O)[O-])
Broken: C-C in CN(C)CCO[N+](=O)[O-] 341.3, F-H in hydrogen fluoride (F) 570.3
Formed: C-F in CN(C)CF 464.9, C-H in methyl nitrate (CO[N+](=O)[O-]) 419.3
ΔH = 911.6 - 884.2 = 27.4 kJ/mol

COCCCO[N+](=O)[O-] + chloromethane (CCl) -> ethyl nitrate (CCO[N+](=O)[O-]) + COCCCl
Broken: C-C in COCCCO[N+](=O)[O-] 384.0, C-Cl in chloromethane (CCl) 349.7
Formed: C-C in ethyl nitrate (CCO[N+](=O)[O-]) 381.6, C-Cl in COCCCl 354.7
ΔH = 733.7 - 736.3 = -2.6 kJ/mol